## Enthalpies of homolysis of CC(C)(C)c1cccc(NCC(F)(F)F)c1 (calculated, isolated molecules, 298.15 K, ±0.03 eV)

| bond | radicals formed | enthalpy of homolysis (eV) |
| --- | --- | --- |
| C-N | CC(C)(C)c1cccc([NH])c1 + [CH2]C(F)(F)F | 3.184 |
| C-C | methyl radical ([CH3]) + C[C](C)c1cccc(NCC(F)(F)F)c1 | 3.294 |
| N-H | CC(C)(C)c1cccc([N]CC(F)(F)F)c1 + hydrogen atom ([H]) | 3.779 |
| C-H | CC(C)(C)c1cccc(N[CH]C(F)(F)F)c1 + hydrogen atom ([H]) | 3.894 |
| C-C | [CH2]Nc1cccc(C(C)(C)C)c1 + F[C](F)F | 3.901 |
| C-C | tert-butyl radical (C[C](C)C) + FC(F)(F)CNc1c[c]ccc1 | 4.267 |
| C-N | CC(C)(C)c1c[c]ccc1 + [NH]CC(F)(F)F | 4.361 |
| C-H | [CH2]C(C)(C)c1cccc(NCC(F)(F)F)c1 + hydrogen atom ([H]) | 4.430 |
| C-H | CC(C)(C)c1[c]c(NCC(F)(F)F)ccc1 + hydrogen atom ([H]) | 4.793 |
| C-H | CC(C)(C)c1c[c]cc(NCC(F)(F)F)c1 + hydrogen atom ([H]) | 4.871 |
| C-H | CC(C)(C)c1[c]ccc(NCC(F)(F)F)c1 + hydrogen atom ([H]) | 4.876 |
| C-H | CC(C)(C)c1cc[c]c(NCC(F)(F)F)c1 + hydrogen atom ([H]) | 4.879 |
| C-F | CC(C)(C)c1cccc(NC[C](F)F)c1 + fluorine atom ([F]) | 5.510 |